Relaxed molecules, computed positions (Å). Atoms in no particular order

atom x y z
H1 -3.094 2.835 1.179
C2 0.746 -2.355 -0.772
H3 1.889 -4.014 -1.379
H4 -0.171 -2.928 -0.830
C5 3.175 -2.336 -1.047
H6 -1.430 3.447 1.172
H7 -2.257 0.569 1.831
H8 1.555 -0.398 -0.300
C9 1.903 -2.974 -1.084
H10 5.216 -1.344 -1.000
H11 -0.913 1.441 2.597
H12 0.282 1.513 0.412
C13 -1.712 1.919 -0.367
H14 -1.445 -0.981 -0.115
C15 -0.690 1.018 0.378
H16 -1.337 2.545 -1.173
C17 -2.056 2.576 0.987
H18 -2.546 1.320 -0.735
C19 -1.482 1.321 1.677
C20 0.637 -0.973 -0.359
C21 -0.533 -0.391 -0.051
C22 4.262 -1.811 -1.021

Bonds of each atom but hydrogen, with their lengths:
C2: H4 1.083, C9 1.349, C20 1.447
C5: C9 1.424, C22 1.207
C9: C2 1.349, H3 1.081, C5 1.424
C13: C15 1.553, H16 1.087, C17 1.544, H18 1.091
C15: H12 1.091, C13 1.553, C19 1.551, C21 1.481
C17: H1 1.087, H6 1.088, C13 1.544, C19 1.543
C19: H7 1.091, H11 1.088, C15 1.551, C17 1.543
C20: C2 1.447, H8 1.085, C21 1.343
C21: H14 1.088, C15 1.481, C20 1.343
C22: C5 1.207, H10 1.062

Double bonds: C2=C9, C20=C21
Triple bond: C5#C22

SMILES: C#C/C=C\C=C\C1CCC1

Atoms in the order of the SMILES: C22, C5, C9, C2, C20, C21, C15, C19, C17, C13


atom x y z
F1 2.358 -1.506 -0.168
C2 1.393 -1.402 -1.079
H3 -2.841 -1.329 2.170
C4 0.608 2.031 -0.436
C5 0.517 0.564 -0.091
O6 1.938 2.424 -0.664
H7 0.242 2.605 0.411
C8 -2.580 -0.890 1.215
H9 2.258 1.947 -1.433
H10 -0.038 2.224 -1.296
H11 -3.183 -0.009 1.013
C12 -1.127 -0.539 1.210
O13 -0.307 -0.887 2.011
F14 0.403 -2.213 -0.701
F15 1.859 -1.828 -2.238
H16 1.118 0.294 0.773
O17 -0.838 0.250 0.129
H18 -2.760 -1.609 0.418
O19 0.979 -0.130 -1.248

Bonds of each atom but hydrogen, with their lengths:
F1: C2 1.331
C2: F1 1.331, F14 1.334, F15 1.320, O19 1.348
C4: C5 1.510, O6 1.405, H7 1.087, H10 1.093
C5: C4 1.510, H16 1.087, O17 1.408, O19 1.426
O6: C4 1.405, H9 0.960
C8: H3 1.083, H11 1.087, C12 1.495, H18 1.088
C12: C8 1.495, O13 1.198, O17 1.369
O13: C12 1.198
F14: C2 1.334
F15: C2 1.320
O17: C5 1.408, C12 1.369
O19: C2 1.348, C5 1.426

Double bond: C12=O13

SMILES: CC(=O)O[C@H](CO)OC(F)(F)F

Atoms in the order of the SMILES: C8, C12, O13, O17, C5, C4, O6, O19, C2, F15, F14, F1